Computed electron affinities of radicals (isolated molecules, 298.15 K, from a machine-learned potential, ±0.5 kcal/mol):

| radical | anion | electron affinity (kcal/mol) |
| --- | --- | --- |
| CC([O])(C#N)Oc1ccccc1 | CC([O-])(C#N)Oc1ccccc1 | 86.6 |